Computed positions (Å), relaxed positions (Å), forces (eV/Å, ±0.009) and work on the way back, half of force times distance (eV), distorted molecules. Atoms in the order of the SMILES, hydrogens last

**C=CO[C@@H](O)/C=C/CCl**

| atom | x (Å) | y (Å) | z (Å) | x0 (Å) | y0 (Å) | z0 (Å) | Fx (eV/Å) | Fy (eV/Å) | Fz (eV/Å) | work (eV) |
| --- | --- | --- | --- | --- | --- | --- | --- | --- | --- | --- |
| C1 | -0.329 | -0.413 | -3.236 | -0.434 | -0.485 | -3.239 | 0.273 | 0.541 | 1.309 | -0.036 |
| C2 | 0.678 | -0.610 | -2.220 | 0.526 | -0.702 | -2.343 | -10.896 | 3.978 | -11.532 | 1.354 |
| O3 | 0.462 | -0.616 | -1.072 | 0.471 | -0.507 | -0.994 | -2.594 | 1.560 | 14.706 | 0.647 |
| C4 | -0.710 | 0.143 | -0.480 | -0.662 | 0.159 | -0.496 | -0.203 | 3.170 | -2.029 | 0.037 |
| O5 | -1.877 | -0.646 | -0.452 | -1.817 | -0.635 | -0.556 | 1.028 | 1.847 | -1.128 | 0.100 |
| C6 | -0.401 | 0.693 | 0.918 | -0.385 | 0.579 | 0.915 | -0.563 | -0.006 | 2.889 | -0.008 |
| C7 | 0.709 | 0.368 | 1.659 | 0.738 | 0.328 | 1.584 | -1.674 | 0.127 | -2.666 | 0.073 |
| C8 | 0.755 | 0.839 | 3.071 | 0.925 | 0.734 | 3.001 | 21.484 | -10.944 | -8.478 | 2.697 |
| Cl9 | 1.041 | -0.814 | 4.104 | 1.094 | -0.718 | 4.046 | -0.460 | 1.353 | -0.671 | 0.072 |
| H10 | 0.119 | -0.649 | -4.273 | -0.208 | -0.669 | -4.278 | -1.488 | 0.821 | 1.552 | 0.231 |
| H11 | -1.538 | -0.015 | -2.947 | -1.428 | -0.165 | -2.977 | 4.050 | -1.419 | -1.347 | 0.349 |
| H12 | 1.409 | -1.018 | -2.576 | 1.501 | -1.076 | -2.621 | 8.848 | -4.227 | -3.212 | 0.602 |
| H13 | -0.878 | 1.187 | -1.248 | -0.876 | 1.021 | -1.132 | 0.304 | -3.427 | 2.006 | 0.401 |
| H14 | -1.594 | -1.418 | -0.005 | -1.702 | -1.357 | 0.069 | 0.084 | -1.449 | 0.862 | -0.017 |
| H15 | -1.263 | 1.290 | 1.620 | -1.210 | 1.092 | 1.395 | 1.990 | -1.699 | -2.825 | 0.539 |
| H16 | 1.456 | -0.223 | 1.026 | 1.552 | -0.198 | 1.103 | -0.500 | 0.901 | 1.898 | 0.060 |
| H17 | 0.086 | 1.163 | 3.404 | 0.076 | 1.296 | 3.378 | -17.550 | 8.939 | 8.560 | 0.571 |
| H18 | 1.804 | 1.277 | 3.250 | 1.837 | 1.306 | 3.145 | -2.134 | -0.063 | 0.105 | -0.042 |

Sum of the work: 7.631 eV. Energy above the relaxed shape: 7.240 eV

**[N-]=[N+]=N/C=C/c1ccc(F)cc1**

| atom | x (Å) | y (Å) | z (Å) | x0 (Å) | y0 (Å) | z0 (Å) | Fx (eV/Å) | Fy (eV/Å) | Fz (eV/Å) | work (eV) |
| --- | --- | --- | --- | --- | --- | --- | --- | --- | --- | --- |
| N1 | 1.349 | -4.894 | 2.118 | 1.327 | -4.846 | 2.159 | -0.834 | 1.716 | 0.595 | 0.063 |
| N2 | 1.080 | -3.775 | 2.221 | 1.139 | -3.728 | 2.174 | 1.014 | -0.430 | -1.331 | 0.051 |
| N3 | 0.985 | -2.536 | 2.312 | 0.971 | -2.514 | 2.335 | -0.160 | -0.410 | 0.247 | -0.001 |
| C4 | 0.612 | -1.772 | 1.139 | 0.583 | -1.800 | 1.182 | 0.694 | -3.579 | 1.547 | 0.073 |
| C5 | 0.374 | -0.515 | 1.287 | 0.375 | -0.480 | 1.258 | -0.825 | 3.080 | -1.888 | 0.081 |
| C6 | -0.063 | 0.406 | 0.150 | -0.028 | 0.389 | 0.155 | 1.998 | -3.327 | 2.895 | 0.070 |
| C7 | -0.167 | -0.088 | -1.129 | -0.213 | -0.066 | -1.158 | -1.242 | 2.069 | -2.163 | 0.083 |
| C8 | -0.561 | 0.753 | -2.154 | -0.599 | 0.799 | -2.169 | 0.229 | 0.722 | 1.693 | 0.000 |
| C9 | -0.769 | 2.121 | -1.841 | -0.801 | 2.135 | -1.863 | -0.446 | -2.462 | -3.862 | 0.032 |
| F10 | -1.125 | 2.884 | -2.864 | -1.175 | 2.974 | -2.843 | -0.310 | 0.714 | -0.772 | 0.032 |
| C11 | -0.669 | 2.610 | -0.659 | -0.628 | 2.627 | -0.586 | 1.787 | 2.450 | 7.410 | 0.328 |
| C12 | -0.193 | 1.685 | 0.453 | -0.241 | 1.746 | 0.416 | -2.163 | 4.884 | -1.788 | 0.234 |
| H13 | 0.566 | -2.373 | 0.267 | 0.467 | -2.369 | 0.268 | -0.250 | -0.107 | -0.905 | 0.012 |
| H14 | 0.556 | -0.051 | 2.222 | 0.515 | -0.009 | 2.224 | -0.108 | 0.261 | 0.797 | 0.008 |
| H15 | -0.023 | -1.069 | -1.393 | -0.053 | -1.106 | -1.402 | 0.387 | -2.210 | -0.124 | 0.036 |
| H16 | -0.767 | 0.463 | -3.145 | -0.744 | 0.455 | -3.182 | 0.070 | -0.548 | -0.937 | 0.020 |
| H17 | -0.786 | 3.738 | -0.392 | -0.794 | 3.676 | -0.386 | 0.066 | -2.292 | -0.789 | 0.068 |
| H18 | -0.112 | 2.127 | 1.458 | -0.103 | 2.117 | 1.423 | 0.092 | -0.529 | -0.624 | 0.014 |

Sum of the work: 1.205 eV. Energy above the relaxed shape: 1.212 eV

**O=[N+]([O-])[C@@H]1CCC=C1C(F)(F)F**

| atom | x (Å) | y (Å) | z (Å) | x0 (Å) | y0 (Å) | z0 (Å) | Fx (eV/Å) | Fy (eV/Å) | Fz (eV/Å) | work (eV) |
| --- | --- | --- | --- | --- | --- | --- | --- | --- | --- | --- |
| O1 | 1.062 | -1.649 | 1.215 | 1.066 | -1.668 | 1.243 | -0.849 | -0.308 | 1.205 | 0.018 |
| N2 | 1.572 | -1.042 | 0.312 | 1.585 | -1.079 | 0.309 | 1.694 | -1.663 | -0.968 | 0.043 |
| O3 | 2.609 | -1.422 | -0.250 | 2.614 | -1.406 | -0.255 | -0.563 | 0.796 | 0.109 | 0.005 |
| C4 | 0.909 | 0.162 | -0.175 | 0.900 | 0.186 | -0.168 | -0.444 | 1.605 | 1.156 | 0.025 |
| C5 | 0.690 | 1.154 | 1.041 | 0.662 | 1.131 | 1.017 | -1.791 | -1.940 | -1.175 | 0.061 |
| C6 | -0.814 | 0.903 | 1.446 | -0.788 | 0.884 | 1.466 | 1.719 | -0.585 | 0.368 | 0.032 |
| C7 | -1.414 | 0.247 | 0.261 | -1.409 | 0.240 | 0.264 | 0.538 | 0.154 | -0.605 | 0.000 |
| C8 | -0.475 | -0.106 | -0.630 | -0.493 | -0.131 | -0.629 | -1.209 | -0.620 | -0.083 | 0.019 |
| C9 | -0.751 | -0.815 | -1.916 | -0.755 | -0.818 | -1.922 | 0.167 | -0.686 | -0.680 | 0.003 |
| F10 | -0.247 | -0.131 | -2.958 | -0.268 | -0.111 | -2.952 | -0.045 | 0.045 | 0.187 | 0.001 |
| F11 | -2.047 | -1.025 | -2.176 | -2.057 | -0.998 | -2.140 | 0.169 | 0.389 | 0.395 | 0.012 |
| F12 | -0.171 | -2.037 | -1.960 | -0.164 | -2.019 | -1.963 | 0.006 | 0.494 | 0.280 | 0.004 |
| H13 | 1.549 | 0.550 | -0.921 | 1.558 | 0.575 | -0.937 | 0.623 | 0.399 | -0.766 | 0.014 |
| H14 | 0.758 | 2.130 | 0.661 | 0.766 | 2.149 | 0.647 | 0.402 | 1.319 | -0.401 | 0.017 |
| H15 | 1.384 | 0.958 | 1.818 | 1.392 | 0.981 | 1.808 | 0.576 | 0.018 | 0.681 | -0.001 |
| H16 | -1.274 | 1.814 | 1.740 | -1.296 | 1.806 | 1.749 | -0.587 | 0.709 | 0.207 | 0.005 |
| H17 | -0.805 | 0.221 | 2.294 | -0.841 | 0.203 | 2.316 | -0.321 | -0.045 | 0.115 | 0.007 |
| H18 | -2.472 | 0.103 | 0.119 | -2.470 | 0.074 | 0.148 | -0.085 | -0.080 | -0.024 | 0.001 |

Sum of the work: 0.265 eV. Energy above the relaxed shape: 0.265 eV

**CP(C)C(=O)CC(N)=O**

| atom | x (Å) | y (Å) | z (Å) | x0 (Å) | y0 (Å) | z0 (Å) | Fx (eV/Å) | Fy (eV/Å) | Fz (eV/Å) | work (eV) |
| --- | --- | --- | --- | --- | --- | --- | --- | --- | --- | --- |
| C1 | 1.352 | 0.883 | 1.159 | 1.352 | 0.883 | 1.159 | -1.688 | -2.545 | -1.860 | 0.000 |
| P2 | 0.488 | 1.704 | -0.245 | 0.488 | 1.704 | -0.245 | -0.005 | -0.049 | -0.032 | 0.000 |
| C3 | -0.926 | 2.488 | 0.603 | -0.926 | 2.488 | 0.603 | -0.018 | 0.014 | -0.024 | 0.000 |
| C4 | -0.374 | 0.217 | -0.918 | -0.374 | 0.217 | -0.918 | 0.023 | 0.013 | 0.007 | 0.000 |
| O5 | -1.582 | 0.157 | -1.047 | -1.582 | 0.157 | -1.047 | -0.034 | 0.003 | -0.005 | 0.000 |
| C6 | 0.506 | -0.942 | -1.356 | 0.506 | -0.942 | -1.356 | 0.029 | 0.012 | -0.010 | 0.000 |
| C7 | 0.323 | -2.149 | -0.443 | 0.323 | -2.149 | -0.443 | 0.010 | -0.020 | 0.002 | 0.000 |
| N8 | -0.948 | -2.616 | -0.386 | -0.948 | -2.616 | -0.386 | -0.023 | 0.026 | -0.011 | 0.000 |
| O9 | 1.255 | -2.649 | 0.155 | 1.255 | -2.649 | 0.155 | -0.008 | 0.009 | -0.004 | 0.000 |
| H10 | 2.098 | 0.180 | 0.793 | 2.098 | 0.180 | 0.793 | -0.045 | -0.046 | -0.040 | 0.000 |
| H11 | 0.661 | 0.354 | 1.815 | 0.661 | 0.354 | 1.815 | -0.026 | -0.047 | -0.043 | 0.000 |
| H12 | 1.826 | 1.591 | 1.686 | 1.867 | 1.653 | 1.733 | 1.775 | 2.669 | 1.969 | 0.165 |
| H13 | -1.444 | 1.788 | 1.256 | -1.444 | 1.788 | 1.256 | -0.005 | -0.008 | 0.009 | 0.000 |
| H14 | -0.562 | 3.334 | 1.184 | -0.562 | 3.334 | 1.184 | -0.004 | 0.006 | 0.004 | 0.000 |
| H15 | -1.628 | 2.857 | -0.143 | -1.628 | 2.857 | -0.143 | 0.017 | -0.005 | 0.016 | 0.000 |
| H16 | 0.201 | -1.216 | -2.367 | 0.201 | -1.216 | -2.367 | 0.001 | 0.000 | 0.008 | 0.000 |
| H17 | 1.560 | -0.681 | -1.353 | 1.560 | -0.681 | -1.353 | -0.018 | -0.005 | -0.001 | 0.000 |
| H18 | -1.148 | -3.330 | 0.290 | -1.148 | -3.330 | 0.290 | 0.002 | -0.010 | 0.006 | 0.000 |
| H19 | -1.697 | -2.036 | -0.726 | -1.697 | -2.036 | -0.726 | 0.016 | -0.016 | 0.010 | 0.000 |

Sum of the work: 0.165 eV. Energy above the relaxed shape: 0.151 eV

**C=C(C)/C=C\N=[N+]=[N-]**

| atom | x (Å) | y (Å) | z (Å) | x0 (Å) | y0 (Å) | z0 (Å) | Fx (eV/Å) | Fy (eV/Å) | Fz (eV/Å) | work (eV) |
| --- | --- | --- | --- | --- | --- | --- | --- | --- | --- | --- |
| C1 | 0.267 | 2.318 | 0.669 | 0.228 | 2.336 | 0.638 | -1.181 | -1.826 | 3.950 | -0.055 |
| C2 | 0.077 | 1.069 | 0.173 | 0.140 | 1.091 | 0.140 | 2.551 | 4.129 | -5.894 | 0.223 |
| C3 | 0.427 | 0.795 | -1.483 | 0.395 | 0.823 | -1.315 | -2.045 | -2.464 | 6.027 | 0.504 |
| C4 | -0.160 | 0.055 | 0.956 | -0.210 | 0.007 | 1.051 | -1.983 | -7.781 | 3.146 | 0.386 |
| C5 | -0.353 | -1.397 | 0.706 | -0.363 | -1.305 | 0.809 | 0.138 | 7.945 | 8.620 | 0.809 |
| N6 | -0.208 | -1.851 | -0.432 | -0.194 | -1.893 | -0.464 | 0.053 | -6.403 | -6.246 | 0.235 |
| N7 | -0.383 | -3.128 | -0.513 | -0.379 | -3.114 | -0.506 | -0.985 | -8.358 | -2.167 | -0.068 |
| N8 | -0.567 | -4.503 | -0.745 | -0.521 | -4.225 | -0.677 | 1.397 | 10.219 | 1.621 | 1.508 |
| H9 | 0.441 | 3.096 | 0.085 | 0.484 | 3.174 | 0.007 | 0.941 | 3.227 | -2.782 | 0.255 |
| H10 | 0.154 | 2.647 | 1.768 | 0.045 | 2.534 | 1.686 | 0.059 | -1.149 | -1.678 | 0.131 |
| H11 | 1.181 | 0.035 | -1.386 | 1.213 | 0.116 | -1.446 | 0.368 | -0.006 | -0.734 | 0.028 |
| H12 | -0.519 | 0.394 | -1.760 | -0.479 | 0.381 | -1.791 | -0.393 | -0.422 | -1.033 | 0.011 |
| H13 | 0.643 | 1.680 | -1.886 | 0.645 | 1.750 | -1.827 | 1.115 | 3.157 | -1.763 | 0.060 |
| H14 | -0.313 | 0.273 | 1.996 | -0.375 | 0.298 | 2.081 | -0.011 | 0.116 | 0.446 | 0.021 |
| H15 | -0.510 | -1.897 | 1.696 | -0.628 | -1.976 | 1.615 | -0.025 | -0.381 | -1.514 | 0.078 |

Sum of the work: 4.124 eV. Energy above the relaxed shape: 4.819 eV

**C/N=C/Cc1ccc(OC)cc1**

| atom | x (Å) | y (Å) | z (Å) | x0 (Å) | y0 (Å) | z0 (Å) | Fx (eV/Å) | Fy (eV/Å) | Fz (eV/Å) | work (eV) |
| --- | --- | --- | --- | --- | --- | --- | --- | --- | --- | --- |
| C1 | 3.739 | -2.166 | -1.740 | 3.736 | -2.122 | -1.699 | 3.011 | 7.475 | 0.176 | 0.164 |
| N2 | 2.883 | -0.830 | -1.704 | 3.022 | -0.866 | -1.811 | 23.619 | -1.031 | 2.120 | 1.547 |
| C3 | 1.815 | -0.829 | -1.889 | 1.756 | -0.925 | -1.833 | -20.554 | -3.880 | -1.213 | 0.759 |
| C4 | 0.906 | 0.314 | -1.918 | 0.905 | 0.304 | -1.926 | 2.967 | 1.716 | 2.240 | -0.019 |
| C5 | 0.134 | 0.543 | -0.729 | 0.065 | 0.483 | -0.684 | -3.625 | -1.536 | 1.468 | 0.204 |
| C6 | 0.777 | 0.566 | 0.474 | 0.683 | 0.658 | 0.560 | -1.916 | 1.584 | 6.044 | 0.423 |
| C7 | -0.078 | 0.712 | 1.722 | -0.065 | 0.823 | 1.710 | -0.511 | 0.859 | -3.873 | 0.068 |
| C8 | -1.595 | 0.871 | 1.624 | -1.460 | 0.814 | 1.647 | 9.392 | -1.108 | 3.220 | 0.703 |
| O9 | -2.040 | 0.930 | 2.838 | -2.107 | 0.988 | 2.831 | -4.198 | 0.400 | 1.649 | 0.146 |
| C10 | -3.515 | 0.976 | 2.829 | -3.519 | 0.990 | 2.793 | 1.820 | -3.559 | -5.285 | 0.067 |
| C11 | -2.094 | 0.716 | 0.452 | -2.093 | 0.636 | 0.423 | -6.733 | -1.263 | -4.263 | 0.109 |
| C12 | -1.315 | 0.472 | -0.671 | -1.320 | 0.470 | -0.729 | 0.805 | 0.523 | -3.629 | 0.103 |
| H13 | 4.360 | -2.197 | -2.659 | 4.393 | -2.233 | -2.561 | -0.542 | 0.111 | 0.845 | 0.030 |
| H14 | 3.180 | -2.912 | -1.579 | 3.072 | -2.992 | -1.640 | -4.810 | -5.745 | 0.209 | 0.483 |
| H15 | 4.312 | -2.159 | -0.806 | 4.368 | -2.095 | -0.813 | 0.618 | 0.477 | -0.563 | 0.035 |
| H16 | 1.291 | -1.890 | -1.743 | 1.225 | -1.883 | -1.756 | -0.323 | 1.397 | -0.995 | 0.022 |
| H17 | 1.467 | 1.219 | -2.045 | 1.562 | 1.160 | -2.079 | 0.771 | 0.438 | -0.456 | 0.031 |
| H18 | 0.339 | 0.214 | -2.691 | 0.248 | 0.220 | -2.793 | -3.723 | -0.503 | -4.880 | 0.417 |
| H19 | 1.848 | 0.688 | 0.702 | 1.763 | 0.665 | 0.618 | -0.487 | -0.457 | -0.778 | 0.059 |
| H20 | 0.343 | 0.954 | 2.689 | 0.408 | 0.963 | 2.673 | 0.184 | -0.365 | -0.046 | 0.005 |
| H21 | -3.791 | 1.804 | 2.213 | -3.896 | 1.796 | 2.161 | -0.430 | 0.323 | -0.742 | 0.041 |
| H22 | -3.758 | 1.210 | 3.739 | -3.847 | 1.148 | 3.815 | -1.623 | 0.546 | 5.232 | 0.254 |
| H23 | -3.977 | -0.092 | 2.363 | -3.906 | 0.036 | 2.430 | 1.178 | 2.981 | 1.577 | 0.285 |
| H24 | -3.358 | 0.601 | 0.388 | -3.169 | 0.624 | 0.344 | 3.786 | 0.494 | -0.289 | 0.370 |
| H25 | -1.889 | 0.362 | -1.700 | -1.822 | 0.334 | -1.679 | 1.327 | 0.123 | 2.229 | 0.066 |

Sum of the work: 6.369 eV. Energy above the relaxed shape: 6.285 eV